**Tautomeric equilibria (computed, gas phase, 298.15 K, from a machine-learned potential, ±0.014 eV)**

tautomer A: tautomer B, ΔH (A to B) (eV), ΔG (A to B) (eV)
- CNC(=O)N[SiH3]: CN=C(O)N[SiH3], 0.713, 0.725
- CNC(=O)N[SiH3]: CNC(O)=N[SiH3], 0.665, 0.657
- COCC(F)NC(C)=O: COCC(F)N=C(C)O, 0.539, 0.584
- COCC(F)NC(C)=O: C=C(O)NC(F)COC, 1.009, 1.054
- CCNC(=S)NBr: CCN=C(S)NBr, 0.577, 0.553
- CCNC(=S)NBr: CCNC(S)=NBr, 0.288, 0.278
- CC(=O)NC(C)Br: CC(O)=NC(C)Br, 0.524, 0.547
- CC(=O)NC(C)Br: C=C(O)NC(C)Br, 0.954, 0.997
- CCC(N)=O: CC=C(N)O, 1.037, 1.042
- CCC(N)=O: CCC(=N)O, 0.501, 0.543
- CC(CN)CCC(=O)O: CC(CN)CC=C(O)O, 0.777, 0.785